# Bond strengths (computed, isolated molecules, 298.15 K, machine-learned potential, ±0.5 kcal/mol)

## C#CCCC(C)C(C)C

bond: radicals formed, bond dissociation enthalpy (kcal/mol)
- C-C: C#C[CH2] + [CH2]C(C)C(C)C, 78.1
- C-C: C#CCC[CH]C + C[CH]C, 84.6
- C-C: C#CCCC(C)[CH]C + [CH3], 86.8
- C-C: C#CCC[CH]C(C)C + [CH3], 87.4
- C-C: C#CC[CH2] + C[CH]C(C)C, 87.5
- C-H: C#C[CH]CC(C)C(C)C + [H], 88.4
- C-H: C#CCCC(C)[C](C)C + [H], 95.7
- C-H: C#CCC[C](C)C(C)C + [H], 97.2
- C-H: C#CC[CH]C(C)C(C)C + [H], 99.2
- C-H: C#CCCC([CH2])C(C)C + [H], 101.1
- C-H: C#CCCC(C)C([CH2])C + [H], 101.1
- C-C: [C]#C + [CH2]CC(C)C(C)C, 125.4
- C-H: [C]#CCCC(C)C(C)C + [H], 133.1

## C=CC1=CC1CC(=O)O

- C-C: C=CC1=C[CH]1 + [CH2]C(=O)O, 85.6
- C-C: [CH2]C1C=C1C=C + O=[C]O, 89.8
- C-H: C=CC1=CC1[CH]C(=O)O + [H], 90.3
- C-H: C=CC1=C[C]1CC(=O)O + [H], 98.7
- C-H: C=[C]C1=CC1CC(=O)O + [H], 101.7
- C-H: C=CC1=[C]C1CC(=O)O + [H], 108.3
- C-O: C=CC1=CC1C[C]=O + [OH], 109.2
- O-H: C=CC1=CC1CC([O])=O + [H], 109.4
- C-H: [CH]=CC1=CC1CC(=O)O + [H], 112.6
- C-C: [CH]=C + O=C(O)CC1[C]=C1, 116.4